Conformers of COC(CC#N)(OC)[Si](C)(C)C (computed, isolated molecules, atoms numbered as in the SMILES, hydrogens last, from a machine-learned potential, ±0.1 kcal/mol)

conformer: shape | energy above the lowest (kcal/mol)
1: C1-O2-C3-C4 -56°; O2-C3-C4-C5 -171°; O2-C3-O7-C8 62°; O2-C3-Si9-C10 -37° | 0.00
2: C1-O2-C3-C4 58°; O2-C3-C4-C5 -79°; O2-C3-O7-C8 -59°; O2-C3-Si9-C10 164° | 1.17
3: C1-O2-C3-C4 -62°; O2-C3-C4-C5 -171°; O2-C3-O7-C8 61°; O2-C3-Si9-C10 -92° | 3.77
4: C1-O2-C3-C4 172°; O2-C3-C4-C5 64°; O2-C3-O7-C8 175°; O2-C3-Si9-C10 -29° | 4.34
5: C1-O2-C3-C4 111°; O2-C3-C4-C5 -67°; O2-C3-O7-C8 -54°; O2-C3-Si9-C10 -69° | 4.51